Bonds broken and formed, calculated (gas phase, 298.15 K, bond dissociation enthalpies in kcal/mol, machine-learned potential, ±0.5 kcal/mol):

ClCCOC1CN1 + Cl -> ClC1CN1 + OCCCl; broken C-O in ClCCOC1CN1 94.9, Cl-H in Cl 103.0; formed C-Cl in ClC1CN1 89.7, O-H in OCCCl 106.7; ΔH 197.9 - 196.4 = 1.5 kcal/mol